## Geometry and vibrations of CS(=O)(=O)CC(=O)Nc1cccc(S)c1, C9H11NO3S2 (computed, gas phase, Å, at the energy minimum)

Frequencies (harmonic, cm-1): 23, 36, 60, 72, 110, 136, 139, 186, 196, 236, 252, 279, 287, 337, 363, 390, 422, 442, 451, 503, 537, 576, 612, 685, 690, 703, 734, 743, 790, 815, 890, 904, 910, 929, 954, 970, 980, 985, 992, 1013, 1113, 1126, 1138, 1184, 1189, 1257, 1259, 1286, 1318, 1350, 1359, 1378, 1436, 1460, 1463, 1467, 1513, 1594, 1641, 1654, 1752, 2718, 3060, 3074, 3159, 3167, 3175, 3179, 3191, 3207, 3244, 3533
Zero-point energy: 121.5 kcal/mol
Entropy at 298.15 K (vibrations below 60 cm^-1 counted as 60): 521.0 J/(mol K)
Rotational constants (GHz): 1.189, 0.214, 0.193

26
CS(=O)(=O)CC(=O)Nc1cccc(S)c1
H 0.715 -0.800 2.152
S 0.719 -0.489 -3.228
C -0.709 0.391 3.254
O 0.050 0.773 -3.041
O 1.625 -1.511 0.286
H -1.192 -1.700 -3.691
H -0.892 -1.619 -1.932
H 0.326 1.022 -1.041
S -0.543 -0.472 4.782
H 0.415 -1.311 4.375
C -1.767 2.158 2.020
H 0.069 -2.734 -2.962
H -2.461 2.985 1.977
H 2.600 0.168 -2.083
C -1.048 1.810 0.888
C 0.024 0.025 2.125
C -1.606 1.456 3.207
H -2.169 1.733 4.088
H 2.432 -1.602 -2.054
C 1.340 -0.628 -0.501
O 1.385 -0.760 -4.463
C 1.909 -0.660 -1.916
C -0.441 -1.777 -2.908
N 0.547 0.443 -0.243
C -0.152 0.740 0.942
H -1.176 2.358 -0.036